Heats of reaction, computed (isolated molecules, 298.15 K, machine-learned potential, ±3 kJ/mol)

reaction: ΔH (kJ/mol) | ΔG (kJ/mol)
C=COCC=CSC + hydrogen, [H][H] -> C=COCCCSC: -121 | -84
C=COCC=CSC + hydrogen chloride, Cl -> C=COCCC(Cl)SC: -62 | -18
C=COCC=CSC + hydrogen bromide, Br -> C=COCCC(Br)SC: -73 | -28
C[Si](C)(C)CC=[N+]=[N-] + water, O -> C[Si](C)(C)CCO + nitrogen, N#N: -238 | -237
C[Si](C)(C)CC=[N+]=[N-] + chlorine, ClCl -> C[Si](C)(CCl)CC=[N+]=[N-] + hydrogen chloride, Cl: -109 | -106
C[Si](C)(C)CC=[N+]=[N-] + chlorine, ClCl -> C[Si](C)(C)C(Cl)C=[N+]=[N-] + hydrogen chloride, Cl: -128 | -126
C[Si](C)(C)CC=[N+]=[N-] + methane, C -> CC=[N+]=[N-] + C[Si](C)(C)C: 4 | -2
NS(=O)(=O)C(O)COC(=O)C1CC1 -> NS(=O)(=O)C(=O)COC(=O)C1CC1 + hydrogen, [H][H]: 106 | 64
NS(=O)(=O)C(O)COC(=O)C1CC1 + hydrogen, [H][H] -> CC(C)C(=O)OCC(O)S(N)(=O)=O: -142 | -112
NS(=O)(=O)C(O)COC(=O)C1CC1 -> NS(=O)(=O)C=COC(=O)C1CC1 + water, O: 59 | 6
NS(=O)(=O)C(O)COC(=O)C1CC1 + methane, C -> CC(O)S(N)(=O)=O + methoxycarbonylcyclopropane, COC(=O)C1CC1: 20 | 4
COC=CC1CC1 + water, O -> COCC(O)C1CC1: -37 | 9
COC=CC1CC1 + hydrogen, [H][H] -> COC=CC(C)C: -158 | -126
COC=CC1CC1 + hydrogen bromide, Br -> COCC(Br)C1CC1: -61 | -18
COC=CC1CC1 + chlorine, ClCl -> ClCOC=CC1CC1 + hydrogen chloride, Cl: -129 | -129
COCC(C)(C)OC + chlorine, ClCl -> COCC(C)(CCl)OC + hydrogen chloride, Cl: -118 | -115
COCC(C)(C)OC + chlorine, ClCl -> COCC(C)(C)OCCl + hydrogen chloride, Cl: -136 | -129
COCC(C)(C)OC + methane, C -> ethane, CC + COCC(C)OC: 24 | 18
CC(=O)NCOC(=O)NCC(C)C + methane, C -> propane, CCC + CCNC(=O)OCNC(C)=O: 20 | 10
CC(=O)NCOC(=O)NCC(C)C + water, O -> acetic acid, CC(=O)O + CC(C)CNC(=O)OCN: 15 | 8
CC(=O)NCOC(=O)NCC(C)C + chlorine, ClCl -> CC(C)CNC(=O)OCNC(=O)CCl + hydrogen chloride, Cl: -110 | -105
CC(=O)NCOC(=O)NCC(C)C + methane, C -> isobutane, CC(C)C + CNC(=O)OCNC(C)=O: 21 | 10
COC(=O)C1CCCC(C#N)N1 + water, O -> COC(=O)C1CCCC(C(N)=O)N1: -83 | -35
COC(=O)C1CCCC(C#N)N1 + water, O -> methanol, CO + N#CC1CCCC(C(=O)O)N1: 22 | 17
COC(=O)C1CCCC(C#N)N1 + methane, C -> CC1CCCC(C#N)N1 + methyl formate, COC=O: 29 | 20
COC(=O)C1CCCC(C#N)N1 + chlorine, ClCl -> COC(=O)C1NC(C#N)CCC1Cl + hydrogen chloride, Cl: -118 | -116
CCOc1cnc(C)c(F)c1S(C)(=O)=O + methane, C -> ethane, CC + COc1cnc(C)c(F)c1S(C)(=O)=O: 31 | 28
CCOc1cnc(C)c(F)c1S(C)(=O)=O + chlorine, ClCl -> Cc1ncc(OCCCl)c(S(C)(=O)=O)c1F + hydrogen chloride, Cl: -113 | -109
CCOc1cnc(C)c(F)c1S(C)(=O)=O + chlorine, ClCl -> Cc1ncc(OC(C)Cl)c(S(C)(=O)=O)c1F + hydrogen chloride, Cl: -135 | -131
CCOc1cnc(C)c(F)c1S(C)(=O)=O + chlorine, ClCl -> CCOc1c(Cl)nc(C)c(F)c1S(C)(=O)=O + hydrogen chloride, Cl: -122 | -118